Weakest bonds, computed (isolated molecules, 298.15 K, ±0.02 eV)

molecule: weakest bond; bond dissociation enthalpy (eV)
CC(O[N+](=O)[O-])C1CC1: N-O; 1.834